**(AgF)3 clusters by shape (±0.4 kcal/mol), computed**

shape,neighbours per atom,length × width × height (Å),energy above the lowest (kcal/mol)
chain,1.7,10.3 × 0.1 × 0.0,38.5
flat ring,2.0,4.0 × 3.9 × 0.0,0.0

Lowest (Å):
6
Ag3F3
F      -2.021     -1.080      0.131
Ag     -0.565     -1.423      1.618
F       1.612     -0.175     -1.551
Ag     -0.426     -0.513     -1.125
F       1.416     -1.466      2.339
Ag      1.999     -0.781      0.432


**SrO clusters by size (errors not measured)**

| units | neighbours per atom | mean bond (Å) | binding energy per unit, from single units (eV) |
| --- | --- | --- | --- |
| 2 | 2.0 | 2.16 | 2.48 |
| 3 | 2.3 | 2.24 | 2.97 |
| 4 | 3.0 | 2.29 | 3.90 |
| 5 | 3.4 | 2.40 | 3.81 |
| 6 | 3.3 | 2.35 | 4.22 |
| 8 | 3.5 | 2.36 | 4.40 |